Calculated positions (Å), a molecule relaxed and distorted. Atoms in the order of the SMILES, hydrogens last

## Nc1nc(=O)[nH]cc1Oc1ccccc1

1.392 eV higher:
{"atoms": ["N", "C", "N", "C", "O", "N", "C", "C", "O", "C", "C", "C", "C", "C", "C", "H", "H", "H", "H", "H", "H", "H", "H", "H"],
 "positions": [[1.649, -1.642, 0.757], [0.895, -0.937, 1.625], [1.406, -0.613, 2.785], [0.665, 0.113, 3.686], [1.062, 0.476, 4.773], [-0.544, 0.335, 3.167], [-1.184, 0.118, 2.098], [-0.432, -0.564, 1.211], [-0.93, -0.979, -0.004], [-0.595, -0.225, -1.115], [-1.006, -0.747, -2.337], [-0.715, -0.056, -3.504], [-0.017, 1.148, -3.456], [0.388, 1.654, -2.228], [0.102, 0.973, -1.047], [1.232, -2.033, -0.066], [2.531, -1.991, 1.086], [-1.182, 0.951, 3.985], [-2.198, 0.42, 1.89], [-1.549, -1.681, -2.353], [-1.034, -0.46, -4.454], [0.211, 1.683, -4.366], [0.932, 2.586, -2.178], [0.421, 1.371, -0.095]]}

Relaxed:
{"atoms": ["N", "C", "N", "C", "O", "N", "C", "C", "O", "C", "C", "C", "C", "C", "C", "H", "H", "H", "H", "H", "H", "H", "H", "H"],
 "positions": [[1.649, -1.642, 0.757], [0.895, -0.937, 1.625], [1.406, -0.613, 2.785], [0.665, 0.113, 3.686], [1.062, 0.476, 4.773], [-0.65, 0.437, 3.303], [-1.184, 0.118, 2.098], [-0.432, -0.564, 1.211], [-0.93, -0.979, -0.004], [-0.595, -0.225, -1.115], [-1.006, -0.747, -2.337], [-0.715, -0.056, -3.504], [-0.017, 1.148, -3.456], [0.388, 1.654, -2.228], [0.102, 0.973, -1.047], [1.232, -2.033, -0.066], [2.531, -1.991, 1.086], [-1.182, 0.951, 3.985], [-2.198, 0.42, 1.89], [-1.549, -1.681, -2.353], [-1.034, -0.46, -4.454], [0.211, 1.683, -4.366], [0.932, 2.586, -2.178], [0.421, 1.371, -0.095]]}